Bonds broken and formed (computed, isolated molecules, 298.15 K, bond dissociation enthalpies in kcal/mol, from a machine-learned potential, ±0.5 kcal/mol):

CC(=O)CNC(=O)C(N)Cl + Cl (hydrogen chloride) -> CC(=O)CNC(=O)C(N)(Cl)Cl + [H][H] (hydrogen)
Broken: C-H in CC(=O)CNC(=O)C(N)Cl 84.6, Cl-H in Cl (hydrogen chloride) 103.0
Formed: C-Cl in CC(=O)CNC(=O)C(N)(Cl)Cl 65.9, H-H in [H][H] (hydrogen) 104.1
ΔH = 187.6 - 170.0 = 17.6 kcal/mol